**Computed bonds broken and formed (isolated molecules, 298.15 K, bond dissociation enthalpies in kJ/mol, ±3 kJ/mol)**

C#Cc1cc2cccc(C(C)(C)C)c2[nH]1 + CCl (chloromethane) -> C#CC (propyne) + CC(C)(C)c1cccc2cc(Cl)[nH]c12; broken C-C in C#Cc1cc2cccc(C(C)(C)C)c2[nH]1 615.3, C-Cl in CCl (chloromethane) 349.7; formed C-C in C#CC (propyne) 528.0, C-Cl in CC(C)(C)c1cccc2cc(Cl)[nH]c12 425.3; ΔH 965.0 - 953.3 = 11.7 kJ/mol